**Isomers, computed (gas phase, 298.15 K)**

C16H21ClN4O2 (±0.3 kcal/mol)

isomer                                           relative enthalpy (kcal/mol)
CNc1ccc(NC(=O)[C@@H]2CCCC[C@@](Cl)(OC#N)CN2)cc1  0.0
CNc1ccc(NC(=O)[C@@H]2CCCC[C@](Cl)(OC#N)CN2)cc1   1.0

C8H17NSi (±0.5 kcal/mol)

isomer                               relative enthalpy (kcal/mol)
CCC[C@@H](C#N)[Si](C)(C)C            0.0
C=C(/C=C/[Si](C)(C)C)CN              25.8
C[Si](C)(C)[C@@H]1CN[C@@H]2C[C@H]12  27.6
C=CC/C=N/C[Si](C)(C)C                28.4
C=CCN/C=C/[Si](C)(C)C                28.6

C12H10BF3N2O3 (±0.3 kcal/mol)

isomer                                         relative enthalpy (kcal/mol)
OB(O)c1ccnc2c(N[C@@H]3O[C@H]3C(F)(F)F)cccc12   0.0
OB(O)c1ccnc2c(N[C@@H]3O[C@@H]3C(F)(F)F)cccc12  1.8

C11H17Br (±0.2 kcal/mol)

isomer                           relative enthalpy (kcal/mol)
C=C[C@@H](Br)C[C@H](C=C)C1CCC1   0.0
C=C[C@@H](Br)C[C@@H](C=C)C1CCC1  0.8

C9H8F2O (±0.2 kcal/mol)

isomer                 relative enthalpy (kcal/mol)
FC(F)/C=C/C=C/c1ccco1  0.0
FC(F)/C=C/C=C\c1ccco1  1.6
FC(F)/C=C\C=C\c1ccco1  1.9
FC(F)/C=C\C=C/c1ccco1  4.1

C4H7BF2O3 (±0.5 kcal/mol)

isomer                    relative enthalpy (kcal/mol)
O=C[C@@H](CC(F)F)B(O)O    0.0
OB(O)/C=C/[C@@H](O)C(F)F  12.2
OB(O)CO/C=C/C(F)F         20.4

C17H31N (±0.3 kcal/mol)

isomer                                               relative enthalpy (kcal/mol)
C[C@@H](C1CCC1)[C@@]12CC[C@@H](C(C)(C)C)C[C@@H]1NC2  0.0
C[C@@H](C1CCC1)[C@@]12CC[C@H](C(C)(C)C)C[C@@H]1NC2   0.4
C[C@@H](C1CCC1)[C@@]12CC[C@@H](C(C)(C)C)C[C@H]1NC2   14.4
C[C@@H](C1CCC1)[C@@]12CC[C@H](C(C)(C)C)C[C@H]1NC2    17.4

C5H13NO2S (±0.19 kcal/mol)

isomer                   relative enthalpy (kcal/mol)
COC[C@@H](N)C[S@](C)=O   0.0
COC[C@@H](N)C[S@@](C)=O  0.8